Enthalpies of isomers of C12H22O3S, computed (gas phase, 298.15 K, ±0.3 kcal/mol):

isomer: enthalpy above the lowest of these (kcal/mol)
C[C@@]1(S(C)(=O)=O)CO[C@H]2CCCCC[C@@H]2C1: 0.0
C[C@@]1(S(C)(=O)=O)CO[C@@H]2CCCCC[C@H]2C1: 0.3
C[C@@]1(S(C)(=O)=O)CO[C@@H]2CCCCC[C@@H]2C1: 1.2
C[C@@]1(S(C)(=O)=O)CO[C@H]2CCCCC[C@H]2C1: 1.4